Deprotonation enthalpies of N#CCC(=S)CBr, computed (gas phase, 298.15 K, machine-learned potential, ±0.4 kcal/mol):

ion formed,atom,deprotonation enthalpy (kcal/mol)
N#C[CH-]C(=S)CBr,C,317.7